# Acidities of C=Cc1csc(CO)n1 (calculated, isolated molecules, 298.15 K, from a machine-learned potential, ±2 kJ/mol)

ion formed	atom	deprotonation enthalpy (kJ/mol)
C=Cc1csc(C[O-])n1	O	1508.2